Calculated bond strengths (gas phase, 298.15 K, from a machine-learned potential, ±0.02 eV)

CN(C)C(=O)CO:

{"bond": "C-N", "radicals_formed": "[CH3] + C[N]C(=O)CO", "bond_dissociation_enthalpy_ev": 3.915}
{"bond": "C-N", "radicals_formed": "C[N]C + O=[C]CO", "bond_dissociation_enthalpy_ev": 4.077}
{"bond": "C-C", "radicals_formed": "CN(C)[C]=O + [CH2]O", "bond_dissociation_enthalpy_ev": 3.669}
{"bond": "C-O", "radicals_formed": "[CH2]C(=O)N(C)C + [OH]", "bond_dissociation_enthalpy_ev": 4.069}
{"bond": "C-H", "radicals_formed": "[CH2]N(C)C(=O)CO + [H]", "bond_dissociation_enthalpy_ev": 4.026}
{"bond": "C-H", "radicals_formed": "CN(C)C(=O)[CH]O + [H]", "bond_dissociation_enthalpy_ev": 3.702}
{"bond": "O-H", "radicals_formed": "CN(C)C(=O)C[O] + [H]", "bond_dissociation_enthalpy_ev": 4.754}

CC(=O)CC(O)C(=O)O:

{"bond": "C-C", "radicals_formed": "[CH3] + O=[C]CC(O)C(=O)O", "bond_dissociation_enthalpy_ev": 3.803}
{"bond": "C-C", "radicals_formed": "C[C]=O + [CH2]C(O)C(=O)O", "bond_dissociation_enthalpy_ev": 3.739}
{"bond": "C-C", "radicals_formed": "[CH2]C(C)=O + O=C(O)[CH]O", "bond_dissociation_enthalpy_ev": 3.094}
{"bond": "C-O", "radicals_formed": "CC(=O)C[CH]C(=O)O + [OH]", "bond_dissociation_enthalpy_ev": 3.955}
{"bond": "C-C", "radicals_formed": "CC(=O)C[CH]O + O=[C]O", "bond_dissociation_enthalpy_ev": 3.822}
{"bond": "C-O", "radicals_formed": "CC(=O)CC(O)[C]=O + [OH]", "bond_dissociation_enthalpy_ev": 4.791}
{"bond": "C-H", "radicals_formed": "[CH2]C(=O)CC(O)C(=O)O + [H]", "bond_dissociation_enthalpy_ev": 4.181}
{"bond": "C-H", "radicals_formed": "CC(=O)[CH]C(O)C(=O)O + [H]", "bond_dissociation_enthalpy_ev": 4.006}
{"bond": "C-H", "radicals_formed": "CC(=O)C[C](O)C(=O)O + [H]", "bond_dissociation_enthalpy_ev": 3.685}
{"bond": "O-H", "radicals_formed": "CC(=O)CC([O])C(=O)O + [H]", "bond_dissociation_enthalpy_ev": 4.736}
{"bond": "O-H", "radicals_formed": "CC(=O)CC(O)C([O])=O + [H]", "bond_dissociation_enthalpy_ev": 4.837}

CC(=O)OCC#CCS(C)(=O)=O:

{"bond": "C-C", "radicals_formed": "[CH3] + CS(=O)(=O)CC#CCO[C]=O", "bond_dissociation_enthalpy_ev": 4.161}
{"bond": "C-O", "radicals_formed": "C[C]=O + CS(=O)(=O)CC#CC[O]", "bond_dissociation_enthalpy_ev": 4.425}
{"bond": "C-O", "radicals_formed": "CC([O])=O + [CH2]C#CCS(C)(=O)=O", "bond_dissociation_enthalpy_ev": 3.311}
{"bond": "C-C", "radicals_formed": "[CH2]OC(C)=O + [C]#CCS(C)(=O)=O", "bond_dissociation_enthalpy_ev": 5.397}
{"bond": "C-C", "radicals_formed": "[C]#CCOC(C)=O + [CH2]S(C)(=O)=O", "bond_dissociation_enthalpy_ev": 5.576}
{"bond": "C-S", "radicals_formed": "[CH2]C#CCOC(C)=O + C[S](=O)=O", "bond_dissociation_enthalpy_ev": 2.648}
{"bond": "C-S", "radicals_formed": "CC(=O)OCC#CC[S](=O)=O + [CH3]", "bond_dissociation_enthalpy_ev": 3.250}
{"bond": "C-H", "radicals_formed": "[CH2]C(=O)OCC#CCS(C)(=O)=O + [H]", "bond_dissociation_enthalpy_ev": 4.289}
{"bond": "C-H", "radicals_formed": "CC(=O)O[CH]C#CCS(C)(=O)=O + [H]", "bond_dissociation_enthalpy_ev": 3.871}
{"bond": "C-H", "radicals_formed": "CC(=O)OCC#C[CH]S(C)(=O)=O + [H]", "bond_dissociation_enthalpy_ev": 3.966}
{"bond": "C-H", "radicals_formed": "[CH2]S(=O)(=O)CC#CCOC(C)=O + [H]", "bond_dissociation_enthalpy_ev": 4.538}

CC(=O)NCCc1ccccc1:

{"bond": "C-C", "radicals_formed": "[CH3] + O=[C]NCCc1ccccc1", "bond_dissociation_enthalpy_ev": 3.840}
{"bond": "C-N", "radicals_formed": "C[C]=O + [NH]CCc1ccccc1", "bond_dissociation_enthalpy_ev": 4.224}
{"bond": "C-N", "radicals_formed": "CC([NH])=O + [CH2]Cc1ccccc1", "bond_dissociation_enthalpy_ev": 4.224}
{"bond": "C-C", "radicals_formed": "[CH2]NC(C)=O + [CH2]c1ccccc1", "bond_dissociation_enthalpy_ev": 3.146}
{"bond": "C-C", "radicals_formed": "[CH2]CNC(C)=O + [c]1ccccc1", "bond_dissociation_enthalpy_ev": 4.535}
{"bond": "C-H", "radicals_formed": "[CH2]C(=O)NCCc1ccccc1 + [H]", "bond_dissociation_enthalpy_ev": 4.267}
{"bond": "N-H", "radicals_formed": "CC(=O)[N]CCc1ccccc1 + [H]", "bond_dissociation_enthalpy_ev": 4.661}
{"bond": "C-H", "radicals_formed": "CC(=O)N[CH]Cc1ccccc1 + [H]", "bond_dissociation_enthalpy_ev": 4.055}
{"bond": "C-H", "radicals_formed": "CC(=O)NC[CH]c1ccccc1 + [H]", "bond_dissociation_enthalpy_ev": 4.012}
{"bond": "C-H", "radicals_formed": "CC(=O)NCCc1[c]cccc1 + [H]", "bond_dissociation_enthalpy_ev": 4.874}
{"bond": "C-H", "radicals_formed": "CC(=O)NCCc1c[c]ccc1 + [H]", "bond_dissociation_enthalpy_ev": 4.880}
{"bond": "C-H", "radicals_formed": "CC(=O)NCCc1cc[c]cc1 + [H]", "bond_dissociation_enthalpy_ev": 4.897}

OCc1ccc(C(F)(F)F)cn1:

{"bond": "C-O", "radicals_formed": "[OH] + [CH2]c1ccc(C(F)(F)F)cn1", "bond_dissociation_enthalpy_ev": 3.656}
{"bond": "C-C", "radicals_formed": "[CH2]O + FC(F)(F)c1cc[c]nc1", "bond_dissociation_enthalpy_ev": 4.256}
{"bond": "C-C", "radicals_formed": "OCc1cc[c]cn1 + F[C](F)F", "bond_dissociation_enthalpy_ev": 4.786}
{"bond": "C-F", "radicals_formed": "OCc1ccc([C](F)F)cn1 + [F]", "bond_dissociation_enthalpy_ev": 5.180}
{"bond": "O-H", "radicals_formed": "[O]Cc1ccc(C(F)(F)F)cn1 + [H]", "bond_dissociation_enthalpy_ev": 4.613}
{"bond": "C-H", "radicals_formed": "O[CH]c1ccc(C(F)(F)F)cn1 + [H]", "bond_dissociation_enthalpy_ev": 3.414}
{"bond": "C-H", "radicals_formed": "OCc1[c]cc(C(F)(F)F)cn1 + [H]", "bond_dissociation_enthalpy_ev": 4.940}
{"bond": "C-H", "radicals_formed": "OCc1c[c]c(C(F)(F)F)cn1 + [H]", "bond_dissociation_enthalpy_ev": 4.935}
{"bond": "C-H", "radicals_formed": "OCc1ccc(C(F)(F)F)[c]n1 + [H]", "bond_dissociation_enthalpy_ev": 4.745}

C=Cc1cccc(N(C)C)n1:

{"bond": "C-C", "radicals_formed": "[CH]=C + CN(C)c1ccc[c]n1", "bond_dissociation_enthalpy_ev": 4.858}
{"bond": "C-N", "radicals_formed": "C=Cc1ccc[c]n1 + C[N]C", "bond_dissociation_enthalpy_ev": 4.149}
{"bond": "C-N", "radicals_formed": "C=Cc1cccc([N]C)n1 + [CH3]", "bond_dissociation_enthalpy_ev": 3.214}
{"bond": "C-H", "radicals_formed": "[CH]=Cc1cccc(N(C)C)n1 + [H]", "bond_dissociation_enthalpy_ev": 4.871}
{"bond": "C-H", "radicals_formed": "C=[C]c1cccc(N(C)C)n1 + [H]", "bond_dissociation_enthalpy_ev": 4.607}
{"bond": "C-H", "radicals_formed": "C=Cc1[c]ccc(N(C)C)n1 + [H]", "bond_dissociation_enthalpy_ev": 4.957}
{"bond": "C-H", "radicals_formed": "C=Cc1c[c]cc(N(C)C)n1 + [H]", "bond_dissociation_enthalpy_ev": 4.848}
{"bond": "C-H", "radicals_formed": "C=Cc1cc[c]c(N(C)C)n1 + [H]", "bond_dissociation_enthalpy_ev": 4.832}
{"bond": "C-H", "radicals_formed": "[CH2]N(C)c1cccc(C=C)n1 + [H]", "bond_dissociation_enthalpy_ev": 3.921}

COC(=O)c1cnccc1C1CC1:

{"bond": "C-O", "radicals_formed": "[CH3] + [O]C(=O)c1cnccc1C1CC1", "bond_dissociation_enthalpy_ev": 3.769}
{"bond": "C-O", "radicals_formed": "C[O] + O=[C]c1cnccc1C1CC1", "bond_dissociation_enthalpy_ev": 4.263}
{"bond": "C-C", "radicals_formed": "CO[C]=O + [c]1cnccc1C1CC1", "bond_dissociation_enthalpy_ev": 4.513}
{"bond": "C-C", "radicals_formed": "COC(=O)c1[c]ccnc1 + [CH]1CC1", "bond_dissociation_enthalpy_ev": 4.828}
{"bond": "C-H", "radicals_formed": "[CH2]OC(=O)c1cnccc1C1CC1 + [H]", "bond_dissociation_enthalpy_ev": 4.305}
{"bond": "C-H", "radicals_formed": "COC(=O)c1[c]nccc1C1CC1 + [H]", "bond_dissociation_enthalpy_ev": 4.678}
{"bond": "C-H", "radicals_formed": "COC(=O)c1cn[c]cc1C1CC1 + [H]", "bond_dissociation_enthalpy_ev": 4.660}
{"bond": "C-H", "radicals_formed": "COC(=O)c1cnc[c]c1C1CC1 + [H]", "bond_dissociation_enthalpy_ev": 4.859}
{"bond": "C-H", "radicals_formed": "COC(=O)c1cnccc1[C]1CC1 + [H]", "bond_dissociation_enthalpy_ev": 4.244}
{"bond": "C-H", "radicals_formed": "COC(=O)c1cnccc1C1[CH]C1 + [H]", "bond_dissociation_enthalpy_ev": 4.686}

COP(=O)(OC)C(C)CNC(C)=O:

{"bond": "C-O", "radicals_formed": "[CH3] + COP([O])(=O)C(C)CNC(C)=O", "bond_dissociation_enthalpy_ev": 3.941}
{"bond": "O-P", "radicals_formed": "C[O] + CO[P](=O)C(C)CNC(C)=O", "bond_dissociation_enthalpy_ev": 4.760}
{"bond": "C-P", "radicals_formed": "CO[P](=O)OC + C[CH]CNC(C)=O", "bond_dissociation_enthalpy_ev": 4.029}
{"bond": "C-C", "radicals_formed": "COP(=O)([CH]CNC(C)=O)OC + [CH3]", "bond_dissociation_enthalpy_ev": 3.830}
{"bond": "C-C", "radicals_formed": "C[CH]P(=O)(OC)OC + [CH2]NC(C)=O", "bond_dissociation_enthalpy_ev": 3.634}
{"bond": "C-N", "radicals_formed": "[CH2]C(C)P(=O)(OC)OC + CC([NH])=O", "bond_dissociation_enthalpy_ev": 4.256}
{"bond": "C-N", "radicals_formed": "COP(=O)(OC)C(C)C[NH] + C[C]=O", "bond_dissociation_enthalpy_ev": 4.288}
{"bond": "C-C", "radicals_formed": "COP(=O)(OC)C(C)CN[C]=O + [CH3]", "bond_dissociation_enthalpy_ev": 3.844}
{"bond": "C-H", "radicals_formed": "[CH2]OP(=O)(OC)C(C)CNC(C)=O + [H]", "bond_dissociation_enthalpy_ev": 4.289}
{"bond": "C-H", "radicals_formed": "COP(=O)(OC)[C](C)CNC(C)=O + [H]", "bond_dissociation_enthalpy_ev": 4.140}
{"bond": "C-H", "radicals_formed": "[CH2]C(CNC(C)=O)P(=O)(OC)OC + [H]", "bond_dissociation_enthalpy_ev": 4.418}
{"bond": "C-H", "radicals_formed": "COP(=O)(OC)C(C)[CH]NC(C)=O + [H]", "bond_dissociation_enthalpy_ev": 3.959}
{"bond": "N-H", "radicals_formed": "COP(=O)(OC)C(C)C[N]C(C)=O + [H]", "bond_dissociation_enthalpy_ev": 4.767}
{"bond": "C-H", "radicals_formed": "[CH2]C(=O)NCC(C)P(=O)(OC)OC + [H]", "bond_dissociation_enthalpy_ev": 4.259}